**Calculated conformers (gas phase, atoms numbered as in the SMILES, hydrogens last, machine-learned potential, ±0.4 kJ/mol)**

CN(C)[C@@H]1CC[C@@H](F)C[C@H]1c1ccccc1

conformer,shape,energy above the lowest (kJ/mol)
1,C1-N2-C4-C5 58°; C9-C10-C11-C12 66°; N2 on C4 equatorial; F8 on C7 equatorial; C11 on C10 equatorial,0.00
2,C1-N2-C4-C5 -143°; C9-C10-C11-C12 -138°; N2 on C4 equatorial; F8 on C7 equatorial; C11 on C10 equatorial,9.92
3,C1-N2-C4-C5 -174°; C9-C10-C11-C12 10°; N2 on C4 axial; F8 on C7 axial; C11 on C10 axial,13.40
4,C1-N2-C4-C5 -61°; C9-C10-C11-C12 -99°,20.08

CN(C)[C@@H]1CC[C@H](F)C[C@H]1c1ccccc1

conformer,shape,energy above the lowest (kJ/mol)
1,C1-N2-C4-C5 58°; C9-C10-C11-C12 65°; N2 on C4 equatorial; F8 on C7 axial; C11 on C10 equatorial,0.00
2,C1-N2-C4-C5 -143°; C9-C10-C11-C12 -139°; N2 on C4 equatorial; F8 on C7 axial; C11 on C10 equatorial,11.29
3,C1-N2-C4-C5 -55°; C9-C10-C11-C12 -179°; N2 on C4 axial; F8 on C7 equatorial; C11 on C10 axial,11.35

FC(F)[C@@H](COc1nnns1)C(F)(F)F

conformer,shape,energy above the lowest (kJ/mol)
1,F1-C2-C4-C5 170°; C2-C4-C5-O6 58°; C4-C5-O6-C7 -180°; C5-O6-C7-N8 -1°; C2-C4-C12-F13 72°,0.00
2,F1-C2-C4-C5 69°; C2-C4-C5-O6 -154°; C4-C5-O6-C7 -179°; C5-O6-C7-N8 0°; C2-C4-C12-F13 176°,1.24
3,F1-C2-C4-C5 -51°; C2-C4-C5-O6 76°; C4-C5-O6-C7 179°; C5-O6-C7-N8 -1°; C2-C4-C12-F13 65°,5.46
4,F1-C2-C4-C5 175°; C2-C4-C5-O6 -57°; C4-C5-O6-C7 -79°; C5-O6-C7-N8 4°; C2-C4-C12-F13 174°,5.88
5,F1-C2-C4-C5 71°; C2-C4-C5-O6 -64°; C4-C5-O6-C7 99°; C5-O6-C7-N8 -1°; C2-C4-C12-F13 -51°,6.72

COc1ccc(BCSC)cc1

conformer,shape,energy above the lowest (kJ/mol)
1,C1-O2-C3-C4 0°; C5-C6-B7-C8 180°; C6-B7-C8-S9 -180°; B7-C8-S9-C10 180°,0.00
2,C1-O2-C3-C4 -1°; C5-C6-B7-C8 179°; C6-B7-C8-S9 81°; B7-C8-S9-C10 159°,0.08